# Bonds broken and formed (calculated, isolated molecules, 298.15 K, bond dissociation enthalpies in kcal/mol, ±0.5 kcal/mol)

CN(CO)C(=O)CCCl + hydrogen fluoride (F) → FCCCl + CN(C=O)CO
Broken: C-C in CN(CO)C(=O)CCCl 86.7, F-H in hydrogen fluoride (F) 136.3
Formed: C-F in FCCCl 111.2, C-H in CN(C=O)CO 95.1
ΔH = 223.0 - 206.3 = 16.7 kcal/mol

CC(C)CCC(C)CO + hydrogen chloride (Cl) → chloromethane (CCl) + CCCCC(C)CO
Broken: C-C in CC(C)CCC(C)CO 87.9, Cl-H in hydrogen chloride (Cl) 103.0
Formed: C-Cl in chloromethane (CCl) 83.6, C-H in CCCCC(C)CO 98.7
ΔH = 190.9 - 182.3 = 8.6 kcal/mol

CC(C)(C)c1cnccc1S + ammonia (N) → NS + 3-tert-butylpyridine (CC(C)(C)c1cccnc1)
Broken: S-C in CC(C)(C)c1cnccc1S 83.1, N-H in ammonia (N) 107.2
Formed: S-N in NS 66.6, C-H in 3-tert-butylpyridine (CC(C)(C)c1cccnc1) 110.7
ΔH = 190.3 - 177.3 = 13.0 kcal/mol